Bond lengths and angles, computed (isolated molecules, atoms numbered as in the SMILES, hydrogens last)

C[C@@]12CNCC[C@H]1CSC2:

bond,length (Å)
C1-C2,1.528
C2-C3,1.527
C3-N4,1.460
N4-C5,1.459
C5-C6,1.525
C6-C7,1.520
C7-C8,1.518
C8-S9,1.827
S9-C10,1.832
C7-C2,1.537
C10-C2,1.526

angle,value (degrees)
C1-C2-C3,110.1
C1-C2-C7,113.1
C1-C2-C10,109.6
C3-C2-C7,107.4
C3-C2-C10,113.0
C7-C2-C10,103.4
C2-C3-N4,108.9
C3-N4-C5,112.2
N4-C5-C6,109.9
C5-C6-C7,108.5
C6-C7-C8,117.2
C6-C7-C2,112.2
C8-C7-C2,106.8
C7-C8-S9,104.8

C[C@@]12CNCN[C@@H]1O[C@]2(B(O)O)C(F)F:

bond,length (Å)
C1-C2,1.516
C2-C3,1.547
C3-N4,1.459
N4-C5,1.442
C5-N6,1.461
N6-C7,1.404
C7-O8,1.475
O8-C9,1.456
C9-B10,1.599
B10-O11,1.357
B10-O12,1.353
C9-C13,1.515
C13-F14,1.354
C13-F15,1.368
C7-C2,1.541
C9-C2,1.562

angle,value (degrees)
C1-C2-C3,110.6
C1-C2-C7,115.1
C1-C2-C9,118.2
C3-C2-C7,112.1
C3-C2-C9,115.0
C7-C2-C9,83.5
C2-C3-N4,114.4
C3-N4-C5,109.7
N4-C5-N6,110.2
C5-N6-C7,115.7
N6-C7-O8,118.1
N6-C7-C2,118.0
O8-C7-C2,91.0
C7-O8-C9,89.6

C[C@@]12CNN[C@H]1C[C@H](CCCC1CCC1)N2:

bond,length (Å)
C1-C2,1.530
C2-C3,1.522
C3-N4,1.490
N4-N5,1.491
N5-C6,1.455
C6-C7,1.512
C7-C8,1.563
C8-C9,1.520
C9-C10,1.521
C10-C11,1.523
C11-C12,1.512
C12-C13,1.545
C13-C14,1.544
C14-C15,1.544
C8-N16,1.501
C6-C2,1.515
C15-C12,1.547
N16-C2,1.456

angle,value (degrees)
C1-C2-C3,110.1
C1-C2-C6,114.1
C1-C2-N16,112.6
C3-C2-C6,97.2
C3-C2-N16,122.0
C6-C2-N16,99.2
C2-C3-N4,102.7
C3-N4-N5,107.4
N4-N5-C6,102.8
N5-C6-C7,126.1
N5-C6-C2,103.2
C7-C6-C2,102.8
C6-C7-C8,100.2
C7-C8-C9,112.7